Geometry, computed (isolated molecules, Å, at the energy minimum):

33
C11H14N5OPS
N 6.014 0.113 -2.207
P -2.275 -1.369 1.596
H -4.081 -1.586 -0.016
H -0.106 -2.172 2.367
H 5.066 -1.350 -1.103
H -3.208 1.179 2.940
H -2.154 2.914 -0.889
N 1.685 0.918 -1.075
C 5.488 1.259 -2.611
H -1.306 -3.456 2.264
N 4.196 1.458 -2.245
C -1.597 2.036 -0.586
S -3.918 1.290 0.641
C 0.364 0.897 -0.615
C 3.921 0.355 -1.571
C -0.907 -2.581 1.752
H 1.939 1.738 -1.611
H 6.056 1.968 -3.186
O 2.551 -1.084 -0.324
H -4.695 2.122 2.707
C -1.488 -0.080 0.552
C -2.223 1.060 0.184
H -0.499 -2.895 0.791
N 4.989 -0.449 -1.542
H -3.127 2.849 2.301
H 0.477 -0.982 0.397
C -3.698 1.925 2.319
H -2.657 -2.517 -0.544
C 2.646 -0.023 -0.918
C -3.269 -2.231 0.311
N -0.328 1.970 -0.986
C -0.157 -0.149 0.148
H -3.699 -3.127 0.759
SMILES: CSc1cnc(NC(=O)c2ncn[nH]2)cc1P(C)C